# Conformers of C#COB(O)c1ccc(S)cc1CN, calculated (isolated molecules, atoms numbered as in the SMILES, hydrogens last, ±0.4 kJ/mol)

conformer: shape | ΔE (kJ/mol)
1: C2-O3-B4-O5 -1°; O3-B4-O5-H16 175°; O3-B4-C6-C7 -25°; C8-C9-S10-H19 -1°; C11-C12-C13-N14 -114°; hydrogen bond O5-H···N14 1.76 Å | 0.0
2: C2-O3-B4-O5 1°; O3-B4-O5-H16 0°; O3-B4-C6-C7 -169°; C8-C9-S10-H19 0°; C11-C12-C13-N14 99° | 22.1
3: C2-O3-B4-O5 0°; O3-B4-O5-H16 0°; O3-B4-C6-C7 6°; C8-C9-S10-H19 1°; C11-C12-C13-N14 -7° | 22.8
4: C2-O3-B4-O5 -2°; O3-B4-O5-H16 176°; O3-B4-C6-C7 149°; C8-C9-S10-H19 0°; C11-C12-C13-N14 13° | 36.6
5: C2-O3-B4-O5 168°; O3-B4-O5-H16 -3°; O3-B4-C6-C7 128°; C8-C9-S10-H19 179°; C11-C12-C13-N14 38° | 38.0